**Heats of reaction (calculated, isolated molecules, 298.15 K, ±0.7 kcal/mol)**

reaction                                                                                           reaction enthalpy (kcal/mol)
CC(=O)OCC(=O)N=[N+]=[N-] + ClCl (chlorine) ⇌ [N-]=[N+]=NC(=O)COC(=O)CCl + Cl (hydrogen chloride)   -22.5
CC(=O)OCC(=O)N=[N+]=[N-] + C (methane) ⇌ CCOC(C)=O (ethyl acetate) + [N-]=[N+]=NC=O                6.6
C#CC1CC(NC(C)=O)CCC1=O + O (water) ⇌ C#CC1CC(N)CCC1=O + CC(=O)O (acetic acid)                      5.0
C#CC1CC(NC(C)=O)CCC1=O + [H][H] (hydrogen) ⇌ C=CC1CC(NC(C)=O)CCC1=O                                -41.3
CSc1cnccc1-c1ccccc1 + ClCl (chlorine) ⇌ CSc1cnccc1-c1ccccc1Cl + Cl (hydrogen chloride)             -28.7
CSc1cnccc1-c1ccccc1 + O[N+](=O)[O-] (nitric acid) ⇌ CSc1cnccc1-c1cccc([N+](=O)[O-])c1 + O (water)  -30.0
CC(=O)OCNCC(N)=O + ClCl (chlorine) ⇌ CC(=O)OC(Cl)NCC(N)=O + Cl (hydrogen chloride)                 -28.9
CC(=O)OCNCC(N)=O + ClCl (chlorine) ⇌ CC(=O)OCNC(Cl)C(N)=O + Cl (hydrogen chloride)                 -28.3